**Acidities of N#Cc1ccc(C(=CCC(=O)O)C2CC2)cc1 (computed, isolated molecules, 298.15 K, ±0.6 kcal/mol)**

{"ion_formed": "N#Cc1ccc(C(=C[CH-]C(=O)O)C2CC2)cc1", "atom": "C", "deprotonation_enthalpy_kcal_per_mol": 332.2}
{"ion_formed": "N#Cc1ccc(C(=CCC(=O)[O-])C2CC2)cc1", "atom": "O", "deprotonation_enthalpy_kcal_per_mol": 333.5}